Calculated bond dissociation enthalpy by substituent (isolated molecules, 298.15 K, ±2 kJ/mol):

substituent: molecule | product | bond dissociation enthalpy (kJ/mol)
isopropyl: COOc1ccc(C(C)C)cc1 | COOc1c[c]c(C(C)C)cc1 + [H] | 468.2
methylthio: COOc1ccc(SC)cc1 | COOc1c[c]c(SC)cc1 + [H] | 469.8
H: methylperoxybenzene, COOc1ccccc1 | COOc1c[c]ccc1 + [H] | 471.1
mercapto: COOc1ccc(S)cc1 | COOc1c[c]c(S)cc1 + [H] | 472.2
amino: COOc1ccc(N)cc1 | COOc1c[c]c(N)cc1 + [H] | 473.3
formyl: COOc1ccc(C=O)cc1 | COOc1c[c]c(C=O)cc1 + [H] | 473.5
hydroxy: COOc1ccc(O)cc1 | COOc1c[c]c(O)cc1 + [H] | 473.6
ethynyl: C#Cc1ccc(OOC)cc1 | C#Cc1[c]cc(OOC)cc1 + [H] | 476.5

carbamoyl: CN(C)c1ccc(C(N)=O)cc1 | CN(C)c1c[c]c(C(N)=O)cc1 + [H] | 461.6
trimethylsilyl: CN(C)c1ccc([Si](C)(C)C)cc1 | CN(C)c1c[c]c([Si](C)(C)C)cc1 + [H] | 461.6
dimethylamino: CN(C)c1ccc(N(C)C)cc1 | CN(C)c1[c]cc(N(C)C)cc1 + [H] | 463.5
tert-butyl: CN(C)c1ccc(C(C)(C)C)cc1 | CN(C)c1c[c]c(C(C)(C)C)cc1 + [H] | 464.1
isopropenyl: C=C(C)c1ccc(N(C)C)cc1 | C=C(C)c1[c]cc(N(C)C)cc1 + [H] | 465.2
cyclopropyl: CN(C)c1ccc(C2CC2)cc1 | CN(C)c1c[c]c(C2CC2)cc1 + [H] | 467.0
aminomethyl: CN(C)c1ccc(CN)cc1 | CN(C)c1c[c]c(CN)cc1 + [H] | 468.3
methyl: Cc1ccc(N(C)C)cc1 | Cc1[c]cc(N(C)C)cc1 + [H] | 468.4
isopropyl: CC(C)c1ccc(N(C)C)cc1 | CC(C)c1[c]cc(N(C)C)cc1 + [H] | 468.7
fluoromethyl: CN(C)c1ccc(CF)cc1 | CN(C)c1c[c]c(CF)cc1 + [H] | 468.9
H: dimethylaminobenzene, CN(C)c1ccccc1 | CN(C)c1c[c]ccc1 + [H] | 469.0
benzyl: CN(C)c1ccc(Cc2ccccc2)cc1 | CN(C)c1c[c]c(Cc2ccccc2)cc1 + [H] | 469.1
methylthio: CSc1ccc(N(C)C)cc1 | CSc1[c]cc(N(C)C)cc1 + [H] | 469.2
hydroxymethyl: CN(C)c1ccc(CO)cc1 | CN(C)c1c[c]c(CO)cc1 + [H] | 469.6
hydroxy: CN(C)c1ccc(O)cc1 | CN(C)c1c[c]c(O)cc1 + [H] | 471.9
propynyl: CC#Cc1ccc(N(C)C)cc1 | CC#Cc1[c]cc(N(C)C)cc1 + [H] | 473.8
ethynyl: C#Cc1ccc(N(C)C)cc1 | C#Cc1[c]cc(N(C)C)cc1 + [H] | 474.5
methylsulfonyl: CN(C)c1ccc(S(C)(=O)=O)cc1 | CN(C)c1c[c]c(S(C)(=O)=O)cc1 + [H] | 477.0
phenoxy: CN(C)c1ccc(Oc2ccccc2)cc1 | CN(C)c1c[c]c(Oc2ccccc2)cc1 + [H] | 478.4
nitro: CN(C)c1ccc([N+](=O)[O-])cc1 | CN(C)c1c[c]c([N+](=O)[O-])cc1 + [H] | 481.4